# Electron affinities of radicals, computed (isolated molecules, 298.15 K, machine-learned potential, ±0.7 kcal/mol)

radical,anion,electron affinity (kcal/mol)
CP(c1ccc2c(c1)[N]N=N2)C(O)[Si](C)(C)C(Br)[N+](=O)[O-],CP(c1ccc2nn[n-]c2c1)C(O)[Si](C)(C)C(Br)[N+](=O)[O-],91.8
CP(n1nnnc1Cl)C(C#Cc1cc(Br)cnn1)([N]N)C(=O)O,CP(n1nnnc1Cl)C(C#Cc1cc(Br)cnn1)([N-]N)C(=O)O,48.8
[CH2]S(=O)(=O)C(=CC=NO)ONc1nnns1,[CH2-]S(=O)(=O)C(=CC=NO)ONc1nnns1,76.5
CS(=O)(=O)C(=CC=N[O])ONc1nnns1,CS(=O)(=O)C(=CC=N[O-])ONc1nnns1,72.1
CS(=O)(=O)C(=CC=NO)O[N]c1nnns1,CS(=O)(=O)C(=CC=NO)O[N-]c1nnns1,84.0
[CH2]S(=O)(=O)C(=O)c1nccc(F)n1,[CH2-]S(=O)(=O)C(=O)c1nccc(F)n1,66.4
[CH2]S(=O)(=O)C(Br)=C(C#CC#N)Oc1onnc1F,[CH2-]S(=O)(=O)C(Br)=C(C#CC#N)Oc1onnc1F,83.4
[CH2]S(=O)(=O)C(COC(N)=O)C1CC1C#Cc1nnon1,[CH2-]S(=O)(=O)C(COC(N)=O)C1CC1C#Cc1nnon1,64.3
CS(=O)(=O)[C](COC(N)=O)C1CC1C#Cc1nnon1,CS(=O)(=O)[C-](COC(N)=O)C1CC1C#Cc1nnon1,62.9
CS(=O)(=O)C(COC([NH])=O)C1CC1C#Cc1nnon1,CS(=O)(=O)C(COC([NH-])=O)C1CC1C#Cc1nnon1,84.8